# Calculated bond dissociation enthalpy by substituent (isolated molecules, 298.15 K, machine-learned potential, ±2 kJ/mol)

substituent: molecule, product, bond dissociation enthalpy (kJ/mol)
allyl: C=CCC1CCCCC1, C=CCC1[CH]CCCC1 + [H], 408
trimethylsilyl: C[Si](C)(C)C1CCCCC1, C[Si](C)(C)C1[CH]CCCC1 + [H], 410
4-methylphenyl: Cc1ccc(C2CCCCC2)cc1, Cc1ccc(C2[CH]CCCC2)cc1 + [H], 414
H: C1CCCCC1, [CH]1CCCCC1 + [H], 414
ethyl: CCC1CCCCC1, CCC1[CH]CCCC1 + [H], 414
2-hydroxyethyl: OCCC1CCCCC1, OCCC1[CH]CCCC1 + [H], 414
aminomethyl: NCC1CCCCC1, NCC1[CH]CCCC1 + [H], 414
methyl: CC1CCCCC1, CC1[CH]CCCC1 + [H], 415
propargyl: C#CCC1CCCCC1, C#CCC1[CH]CCCC1 + [H], 415
vinyl: C=CC1CCCCC1, C=CC1[CH]CCCC1 + [H], 416
formyl: O=CC1CCCCC1, O=CC1[CH]CCCC1 + [H], 416
oxiranyl: C1CCC(C2CO2)CC1, [CH]1CCCCC1C1CO1 + [H], 416
cyanomethyl: N#CCC1CCCCC1, N#CCC1[CH]CCCC1 + [H], 416
methoxy: COC1CCCCC1, COC1[CH]CCCC1 + [H], 417
propynyl: CC#CC1CCCCC1, CC#CC1[CH]CCCC1 + [H], 417
amino: NC1CCCCC1, NC1[CH]CCCC1 + [H], 418
2-furyl: c1coc(C2CCCCC2)c1, [CH]1CCCCC1c1ccco1 + [H], 418
difluoromethyl: FC(F)C1CCCCC1, FC(F)C1[CH]CCCC1 + [H], 418
fluoro: FC1CCCCC1, FC1[CH]CCCC1 + [H], 419
trifluoromethoxy: FC(F)(F)OC1CCCCC1, FC(F)(F)OC1[CH]CCCC1 + [H], 421

trimethylsilyl: C[Si](C)(C)c1ccccc1, C[Si](C)(C)c1cc[c]cc1 + [H], 470
dimethoxyphosphoryl: COP(=O)(OC)c1ccccc1, COP(=O)(OC)c1cc[c]cc1 + [H], 471
dimethylphosphino: CP(C)c1ccccc1, CP(C)c1cc[c]cc1 + [H], 471
2-thienyl: c1ccc(-c2cccs2)cc1, [c]1ccc(-c2cccs2)cc1 + [H], 472
methoxycarbonyl: COC(=O)c1ccccc1, COC(=O)c1cc[c]cc1 + [H], 472
methoxymethyl: COCc1ccccc1, COCc1cc[c]cc1 + [H], 472
formyl: O=Cc1ccccc1, O=Cc1cc[c]cc1 + [H], 472
difluoromethyl: FC(F)c1ccccc1, FC(F)c1cc[c]cc1 + [H], 472
benzyl: c1ccc(Cc2ccccc2)cc1, [c]1ccc(Cc2ccccc2)cc1 + [H], 472
2-oxopropyl: CC(=O)Cc1ccccc1, CC(=O)Cc1cc[c]cc1 + [H], 472
4-aminophenyl: Nc1ccc(-c2ccccc2)cc1, Nc1ccc(-c2cc[c]cc2)cc1 + [H], 473
chloromethyl: ClCc1ccccc1, ClCc1cc[c]cc1 + [H], 473
4-nitrophenyl: O=[N+]([O-])c1ccc(-c2ccccc2)cc1, O=[N+]([O-])c1ccc(-c2cc[c]cc2)cc1 + [H], 473
diazomethyl: [N-]=[N+]=Cc1ccccc1, [N-]=[N+]=Cc1cc[c]cc1 + [H], 474
bromo: Brc1ccccc1, Brc1cc[c]cc1 + [H], 474
nitrooxy: O=[N+]([O-])Oc1ccccc1, O=[N+]([O-])Oc1cc[c]cc1 + [H], 474
chloro: Clc1ccccc1, Clc1cc[c]cc1 + [H], 475
acetamido: CC(=O)Nc1ccccc1, CC(=O)Nc1cc[c]cc1 + [H], 475
sulfooxy: O=S(=O)(O)Oc1ccccc1, O=S(=O)(O)Oc1cc[c]cc1 + [H], 475
azido: [N-]=[N+]=Nc1ccccc1, [N-]=[N+]=Nc1cc[c]cc1 + [H], 475

vinyl: C=Cc1cnc(O)cn1, C=Cc1cnc(O)[c]n1 + [H], 449
isopropyl: CC(C)c1cnc(O)cn1, CC(C)c1cnc(O)[c]n1 + [H], 449
dimethylamino: CN(C)c1cnc(O)cn1, CN(C)c1cnc(O)[c]n1 + [H], 450
phenyl: Oc1cnc(-c2ccccc2)cn1, Oc1[c]nc(-c2ccccc2)cn1 + [H], 450
cyclopropyl: Oc1cnc(C2CC2)cn1, Oc1[c]nc(C2CC2)cn1 + [H], 451
benzyl: Oc1cnc(Cc2ccccc2)cn1, Oc1[c]nc(Cc2ccccc2)cn1 + [H], 451
H: Oc1cnccn1, Oc1[c]nccn1 + [H], 452
ethynyl: C#Cc1cnc(O)cn1, C#Cc1cnc(O)[c]n1 + [H], 452
amino: Nc1cnc(O)cn1, Nc1cnc(O)[c]n1 + [H], 454
mercapto: Oc1cnc(S)cn1, Oc1[c]nc(S)cn1 + [H], 455
formyl: O=Cc1cnc(O)cn1, O=Cc1cnc(O)[c]n1 + [H], 455
acetamido: CC(=O)Nc1cnc(O)cn1, CC(=O)Nc1cnc(O)[c]n1 + [H], 455
carbamoyl: NC(=O)c1cnc(O)cn1, NC(=O)c1cnc(O)[c]n1 + [H], 455
hydroxymethyl: OCc1cnc(O)cn1, OCc1cnc(O)[c]n1 + [H], 456
methoxy: COc1cnc(O)cn1, COc1cnc(O)[c]n1 + [H], 456
bromo: Oc1cnc(Br)cn1, Oc1[c]nc(Br)cn1 + [H], 456
acetoxy: CC(=O)Oc1cnc(O)cn1, CC(=O)Oc1cnc(O)[c]n1 + [H], 457
nitro: O=[N+]([O-])c1cnc(O)cn1, O=[N+]([O-])c1cnc(O)[c]n1 + [H], 459
methylsulfonyl: CS(=O)(=O)c1cnc(O)cn1, CS(=O)(=O)c1cnc(O)[c]n1 + [H], 459
carboxy: O=C(O)c1cnc(O)cn1, O=C(O)c1cnc(O)[c]n1 + [H], 459